# Enthalpies of isomers of C5H6O2S (computed, isolated molecules, 298.15 K, from a machine-learned potential, ±0.016 eV)

isomer               relative enthalpy (eV)
OOCc1cccs1           2.626
C#CCSCC(=O)O         1.020
C#CC[C@@H](S)C(=O)O  0.879
CSc1ccc(O)o1         0.515
C=CCC(=O)C(=O)S      0.426
C=C/C=C(\O)C(=O)S    0.374
C=C(C)C(=O)C(=O)S    0.324
C=C/C=C(\S)C(=O)O    0.000